# Conformers, computed (gas phase, atoms numbered as in the SMILES, hydrogens last, ±0.4 kJ/mol)

## C[S@@](=O)[C@H]1O[C@H]1C(=O)O

| conformer | shape | relative energy (kJ/mol) |
| --- | --- | --- |
| 1 | C1-S2-C4-O5 -138°; O5-C6-C7-O8 -153°; C6-C7-O9-H15 14°; hydrogen bond O9-H···O3 1.68 Å | 0.00 |
| 2 | C1-S2-C4-O5 29°; O5-C6-C7-O8 20°; C6-C7-O9-H15 -177° | 3.92 |
| 3 | C1-S2-C4-O5 60°; O5-C6-C7-O8 -171°; C6-C7-O9-H15 178° | 6.90 |
| 4 | C1-S2-C4-O5 -156°; O5-C6-C7-O8 153°; C6-C7-O9-H15 178° | 8.54 |
| 5 | C1-S2-C4-O5 69°; O5-C6-C7-O8 -179°; C6-C7-O9-H15 -1°; hydrogen bond O9-H···O5 2.08 Å | 11.92 |

## C[S@@](=O)[C@@H]1O[C@@H]1C(C)(C)C

| conformer | shape | relative energy (kJ/mol) |
| --- | --- | --- |
| 1 | C1-S2-C4-O5 159°; O5-C6-C7-C8 -48° | 0.00 |
| 2 | C1-S2-C4-O5 172°; O5-C6-C7-C8 100° | 2.74 |
| 3 | C1-S2-C4-O5 -57°; O5-C6-C7-C8 -9° | 4.91 |